## Heats of reaction, calculated (gas phase, 298.15 K, ±0.8 kcal/mol)

{"reaction": "O=C(NCc1ccccc1)c1cccc(Cl)c1 + C -> Cc1cccc(Cl)c1 + O=CNCc1ccccc1", "type": "exchange of groups with methane", "delta_h_kcal_per_mol": 8.0, "gibbs_energy_of_reaction_kcal_per_mol": 4.0}
{"reaction": "O=C(NCc1ccccc1)c1cccc(Cl)c1 + O[N+](=O)[O-] -> O=C(NCc1ccccc1)c1cccc(Cl)c1[N+](=O)[O-] + O", "type": "nitration of the aromatic ring with nitric acid", "delta_h_kcal_per_mol": -21.9, "gibbs_energy_of_reaction_kcal_per_mol": -20.5}
{"reaction": "O=C(NCc1ccccc1)c1cccc(Cl)c1 + ClCl -> O=C(NCc1ccccc1)c1cccc(Cl)c1Cl + Cl", "type": "chlorination of the aromatic ring", "delta_h_kcal_per_mol": -24.7, "gibbs_energy_of_reaction_kcal_per_mol": -23.8}
{"reaction": "O=C(NCc1ccccc1)c1cccc(Cl)c1 + ClCl -> O=C(NC(Cl)c1ccccc1)c1cccc(Cl)c1 + Cl", "type": "chlorination of a saturated carbon", "delta_h_kcal_per_mol": -29.7, "gibbs_energy_of_reaction_kcal_per_mol": -29.2}
{"reaction": "O=C(NCc1ccccc1)c1cccc(Cl)c1 + ClCl -> O=C(NCc1ccccc1)c1cc(Cl)cc(Cl)c1 + Cl", "type": "chlorination of the aromatic ring", "delta_h_kcal_per_mol": -28.3, "gibbs_energy_of_reaction_kcal_per_mol": -27.7}
{"reaction": "O=C(NCc1ccccc1)c1cccc(Cl)c1 + O[N+](=O)[O-] -> O=C(NCc1ccccc1)c1ccc([N+](=O)[O-])c(Cl)c1 + O", "type": "nitration of the aromatic ring with nitric acid", "delta_h_kcal_per_mol": -22.6, "gibbs_energy_of_reaction_kcal_per_mol": -21.1}
{"reaction": "O=C(NCc1ccccc1)c1cccc(Cl)c1 + O -> NCc1ccccc1 + O=C(O)c1cccc(Cl)c1", "type": "hydrolysis of the C(=O)-N bond", "delta_h_kcal_per_mol": 6.1, "gibbs_energy_of_reaction_kcal_per_mol": 3.4}
{"reaction": "O=C(NCc1ccccc1)c1cccc(Cl)c1 + C -> CNC(=O)c1cccc(Cl)c1 + Cc1ccccc1", "type": "exchange of groups with methane", "delta_h_kcal_per_mol": 4.1, "gibbs_energy_of_reaction_kcal_per_mol": -0.3}
{"reaction": "CS(=O)c1ccc(N)o1 + O[N+](=O)[O-] -> CS(=O)c1oc(N)cc1[N+](=O)[O-] + O", "type": "nitration of the aromatic ring with nitric acid", "delta_h_kcal_per_mol": -25.0, "gibbs_energy_of_reaction_kcal_per_mol": -23.3}
{"reaction": "CS(=O)c1ccc(N)o1 + ClCl -> CS(=O)c1cc(Cl)c(N)o1 + Cl", "type": "chlorination of the aromatic ring", "delta_h_kcal_per_mol": -26.4, "gibbs_energy_of_reaction_kcal_per_mol": -25.8}
{"reaction": "CS(=O)c1ccc(N)o1 + O[N+](=O)[O-] -> CS(=O)c1cc([N+](=O)[O-])c(N)o1 + O", "type": "nitration of the aromatic ring with nitric acid", "delta_h_kcal_per_mol": -32.7, "gibbs_energy_of_reaction_kcal_per_mol": -30.8}
{"reaction": "CS(=O)c1ccc(N)o1 + ClCl -> Nc1ccc(S(=O)CCl)o1 + Cl", "type": "chlorination of a saturated carbon", "delta_h_kcal_per_mol": -23.4, "gibbs_energy_of_reaction_kcal_per_mol": -23.0}
{"reaction": "CS(=O)c1ccc(N)o1 + ClCl -> CS(=O)c1oc(N)cc1Cl + Cl", "type": "chlorination of the aromatic ring", "delta_h_kcal_per_mol": -25.7, "gibbs_energy_of_reaction_kcal_per_mol": -25.2}
{"reaction": "CC(C)(C)COC(=O)c1cccc(N)c1 + ClCl -> CC(C)(C)COC(=O)c1ccc(Cl)c(N)c1 + Cl", "type": "chlorination of the aromatic ring", "delta_h_kcal_per_mol": -30.5, "gibbs_energy_of_reaction_kcal_per_mol": -29.8}
{"reaction": "CC(C)(C)COC(=O)c1cccc(N)c1 + O[N+](=O)[O-] -> CC(C)(C)COC(=O)c1ccc([N+](=O)[O-])c(N)c1 + O", "type": "nitration of the aromatic ring with nitric acid", "delta_h_kcal_per_mol": -31.4, "gibbs_energy_of_reaction_kcal_per_mol": -29.8}
{"reaction": "CC(C)(C)COC(=O)c1cccc(N)c1 + C -> CC(C)C + CCOC(=O)c1cccc(N)c1", "type": "exchange of groups with methane", "delta_h_kcal_per_mol": 5.4, "gibbs_energy_of_reaction_kcal_per_mol": 3.3}
{"reaction": "CC(C)(C)COC(=O)c1cccc(N)c1 + ClCl -> CC(C)(C)C(Cl)OC(=O)c1cccc(N)c1 + Cl", "type": "chlorination of a saturated carbon", "delta_h_kcal_per_mol": -30.5, "gibbs_energy_of_reaction_kcal_per_mol": -29.5}
{"reaction": "CC(C)(C)COC(=O)c1cccc(N)c1 + O -> CC(C)(C)CO + Nc1cccc(C(=O)O)c1", "type": "hydrolysis of the C(=O)-O bond", "delta_h_kcal_per_mol": 5.1, "gibbs_energy_of_reaction_kcal_per_mol": 3.2}
{"reaction": "CC(C)(C)COC(=O)c1cccc(N)c1 + O[N+](=O)[O-] -> CC(C)(C)COC(=O)c1cccc(N)c1[N+](=O)[O-] + O", "type": "nitration of the aromatic ring with nitric acid", "delta_h_kcal_per_mol": -26.1, "gibbs_energy_of_reaction_kcal_per_mol": -23.8}
{"reaction": "CC(C)(C)COC(=O)c1cccc(N)c1 + C -> CC(C)(C)COC=O + Cc1cccc(N)c1", "type": "exchange of groups with methane", "delta_h_kcal_per_mol": 10.6, "gibbs_energy_of_reaction_kcal_per_mol": 7.3}
{"reaction": "CC(C)(C)COC(=O)c1cccc(N)c1 + ClCl -> CC(C)(C)COC(=O)c1cccc(N)c1Cl + Cl", "type": "chlorination of the aromatic ring", "delta_h_kcal_per_mol": -25.3, "gibbs_energy_of_reaction_kcal_per_mol": -24.4}
{"reaction": "CC(=O)ON1CCOC(C(=O)O)C1 + ClCl -> CC(=O)ON1CCOC(Cl)(C(=O)O)C1 + Cl", "type": "chlorination of a saturated carbon", "delta_h_kcal_per_mol": -28.2, "gibbs_energy_of_reaction_kcal_per_mol": -27.4}
{"reaction": "CC(=O)ON1CCOC(C(=O)O)C1 + CO -> COC(=O)C1CN(OC(C)=O)CCO1 + O", "type": "esterification with methanol", "delta_h_kcal_per_mol": -4.3, "gibbs_energy_of_reaction_kcal_per_mol": -3.0}
{"reaction": "CC(=O)ON1CCOC(C(=O)O)C1 -> CC(=O)ON1CCOCC1 + O=C=O", "type": "loss of carbon dioxide", "delta_h_kcal_per_mol": -6.1, "gibbs_energy_of_reaction_kcal_per_mol": -17.2}
{"reaction": "CC(=O)ON1CCOC(C(=O)O)C1 + CN -> CNC(=O)C1CN(OC(C)=O)CCO1 + O", "type": "condensation of the acid with methylamine", "delta_h_kcal_per_mol": -8.6, "gibbs_energy_of_reaction_kcal_per_mol": -7.5}
{"reaction": "CC(=O)ON1CCOC(C(=O)O)C1 + ClCl -> CC(=O)ON1CC(C(=O)O)OCC1Cl + Cl", "type": "chlorination of a saturated carbon", "delta_h_kcal_per_mol": -29.3, "gibbs_energy_of_reaction_kcal_per_mol": -28.7}
{"reaction": "CC(=O)ON1CCOC(C(=O)O)C1 + C -> CC + O=CON1CCOC(C(=O)O)C1", "type": "exchange of groups with methane", "delta_h_kcal_per_mol": 10.9, "gibbs_energy_of_reaction_kcal_per_mol": 10.5}
{"reaction": "O=CC1CCC(Cl)CN1 + C -> C=O + CC1CCC(Cl)CN1", "type": "exchange of groups with methane", "delta_h_kcal_per_mol": 8.6, "gibbs_energy_of_reaction_kcal_per_mol": 7.3}
{"reaction": "O=CC1CCC(Cl)CN1 + O -> OC(O)C1CCC(Cl)CN1", "type": "hydration of the carbonyl group", "delta_h_kcal_per_mol": -8.4, "gibbs_energy_of_reaction_kcal_per_mol": 3.0}
{"reaction": "O=CC1CCC(Cl)CN1 + [H][H] -> OCC1CCC(Cl)CN1", "type": "hydrogenation of the C=O bond", "delta_h_kcal_per_mol": -20.0, "gibbs_energy_of_reaction_kcal_per_mol": -11.0}
{"reaction": "O=CC1CCC(Cl)CN1 + OO -> O=C(O)C1CCC(Cl)CN1 + O", "type": "oxidation of the C(=O)-H group with hydrogen peroxide", "delta_h_kcal_per_mol": -88.9, "gibbs_energy_of_reaction_kcal_per_mol": -87.0}
{"reaction": "O=CC1CCC(Cl)CN1 + ClCl -> O=CC1(Cl)CCC(Cl)CN1 + Cl", "type": "chlorination of a saturated carbon", "delta_h_kcal_per_mol": -32.1, "gibbs_energy_of_reaction_kcal_per_mol": -31.7}
{"reaction": "O=CC1CCC(Cl)CN1 + CO -> COC(O)C1CCC(Cl)CN1", "type": "addition of methanol to the carbonyl group", "delta_h_kcal_per_mol": -15.6, "gibbs_energy_of_reaction_kcal_per_mol": -2.6}
{"reaction": "O=CC1CCC(Cl)CN1 -> O=CC1CCC=CN1 + Cl", "type": "loss of hydrogen chloride", "delta_h_kcal_per_mol": 11.3, "gibbs_energy_of_reaction_kcal_per_mol": 0.0}
{"reaction": "O=CC1CCC(Cl)CN1 + O -> O=CC1CCC(O)CN1 + Cl", "type": "exchange of chlorine for hydroxyl", "delta_h_kcal_per_mol": 5.2, "gibbs_energy_of_reaction_kcal_per_mol": 5.5}
{"reaction": "C#Cc1ccc2c(CC)c[nH]c2c1 + C -> C#C + CCc1c[nH]c2cc(C)ccc12", "type": "exchange of groups with methane", "delta_h_kcal_per_mol": 8.9, "gibbs_energy_of_reaction_kcal_per_mol": 8.3}
{"reaction": "C#Cc1ccc2c(CC)c[nH]c2c1 + O[N+](=O)[O-] -> C#Cc1cc2[nH]cc(CC)c2cc1[N+](=O)[O-] + O", "type": "nitration of the aromatic ring with nitric acid", "delta_h_kcal_per_mol": -26.9, "gibbs_energy_of_reaction_kcal_per_mol": -25.4}
{"reaction": "C#Cc1ccc2c(CC)c[nH]c2c1 + ClCl -> C#Cc1ccc2c(CCCl)c[nH]c2c1 + Cl", "type": "chlorination of a saturated carbon", "delta_h_kcal_per_mol": -29.2, "gibbs_energy_of_reaction_kcal_per_mol": -28.6}
{"reaction": "C#Cc1ccc2c(CC)c[nH]c2c1 + [H][H] -> C=Cc1ccc2c(CC)c[nH]c2c1", "type": "hydrogenation of the C#C bond to C=C", "delta_h_kcal_per_mol": -40.2, "gibbs_energy_of_reaction_kcal_per_mol": -31.5}
{"reaction": "C#Cc1ccc2c(CC)c[nH]c2c1 + ClCl -> C#Cc1ccc2c(C(C)Cl)c[nH]c2c1 + Cl", "type": "chlorination of a saturated carbon", "delta_h_kcal_per_mol": -30.5, "gibbs_energy_of_reaction_kcal_per_mol": -29.6}
{"reaction": "C#Cc1ccc2c(CC)c[nH]c2c1 + ClCl -> C#Cc1cc2[nH]cc(CC)c2cc1Cl + Cl", "type": "chlorination of the aromatic ring", "delta_h_kcal_per_mol": -28.0, "gibbs_energy_of_reaction_kcal_per_mol": -27.5}
{"reaction": "C#Cc1ccc2c(CC)c[nH]c2c1 + ClCl -> C#Cc1ccc2c(CC)c[nH]c2c1Cl + Cl", "type": "chlorination of the aromatic ring", "delta_h_kcal_per_mol": -29.6, "gibbs_energy_of_reaction_kcal_per_mol": -29.1}
{"reaction": "C#Cc1ccc2c(CC)c[nH]c2c1 + O[N+](=O)[O-] -> C#Cc1ccc2c(CC)c[nH]c2c1[N+](=O)[O-] + O", "type": "nitration of the aromatic ring with nitric acid", "delta_h_kcal_per_mol": -28.8, "gibbs_energy_of_reaction_kcal_per_mol": -27.0}
{"reaction": "CC(=O)Oc1ccc2ccc(C(F)(F)F)cc2n1 + ClCl -> CC(=O)Oc1ccc2cc(Cl)c(C(F)(F)F)cc2n1 + Cl", "type": "chlorination of the aromatic ring", "delta_h_kcal_per_mol": -25.5, "gibbs_energy_of_reaction_kcal_per_mol": -24.7}
{"reaction": "CC(=O)Oc1ccc2ccc(C(F)(F)F)cc2n1 + C -> CC + O=COc1ccc2ccc(C(F)(F)F)cc2n1", "type": "exchange of groups with methane", "delta_h_kcal_per_mol": 9.7, "gibbs_energy_of_reaction_kcal_per_mol": 8.9}
{"reaction": "CC(=O)Oc1ccc2ccc(C(F)(F)F)cc2n1 + ClCl -> O=C(CCl)Oc1ccc2ccc(C(F)(F)F)cc2n1 + Cl", "type": "chlorination of a saturated carbon", "delta_h_kcal_per_mol": -22.4, "gibbs_energy_of_reaction_kcal_per_mol": -21.5}
{"reaction": "CC(=O)Oc1ccc2ccc(C(F)(F)F)cc2n1 + O[N+](=O)[O-] -> CC(=O)Oc1nc2cc(C(F)(F)F)ccc2cc1[N+](=O)[O-] + O", "type": "nitration of the aromatic ring with nitric acid", "delta_h_kcal_per_mol": -24.0, "gibbs_energy_of_reaction_kcal_per_mol": -22.0}
{"reaction": "CC(=O)Oc1ccc2ccc(C(F)(F)F)cc2n1 + O -> CC(=O)O + Oc1ccc2ccc(C(F)(F)F)cc2n1", "type": "hydrolysis of the C(=O)-O bond", "delta_h_kcal_per_mol": -8.0, "gibbs_energy_of_reaction_kcal_per_mol": -9.2}
{"reaction": "CC(=O)Oc1ccc2ccc(C(F)(F)F)cc2n1 + ClCl -> CC(=O)Oc1ccc2c(Cl)cc(C(F)(F)F)cc2n1 + Cl", "type": "chlorination of the aromatic ring", "delta_h_kcal_per_mol": -28.3, "gibbs_energy_of_reaction_kcal_per_mol": -27.7}
{"reaction": "CC(=O)Oc1ccc2ccc(C(F)(F)F)cc2n1 + C -> CC(=O)Oc1ccc2ccc(C)cc2n1 + FC(F)F", "type": "exchange of groups with methane", "delta_h_kcal_per_mol": 4.4, "gibbs_energy_of_reaction_kcal_per_mol": 2.0}
{"reaction": "CC(=O)Oc1ccc2ccc(C(F)(F)F)cc2n1 + O[N+](=O)[O-] -> CC(=O)Oc1cc([N+](=O)[O-])c2ccc(C(F)(F)F)cc2n1 + O", "type": "nitration of the aromatic ring with nitric acid", "delta_h_kcal_per_mol": -23.4, "gibbs_energy_of_reaction_kcal_per_mol": -22.0}
{"reaction": "O=Cc1ccc(S)o1 + C -> C=O + Cc1ccc(S)o1", "type": "exchange of groups with methane", "delta_h_kcal_per_mol": 9.4, "gibbs_energy_of_reaction_kcal_per_mol": 8.0}
{"reaction": "O=Cc1ccc(S)o1 + CN -> CN=Cc1ccc(S)o1 + O", "type": "imine formation with methylamine", "delta_h_kcal_per_mol": -5.9, "gibbs_energy_of_reaction_kcal_per_mol": -4.7}
{"reaction": "O=Cc1ccc(S)o1 + CO -> COC(O)c1ccc(S)o1", "type": "addition of methanol to the carbonyl group", "delta_h_kcal_per_mol": -8.3, "gibbs_energy_of_reaction_kcal_per_mol": 4.3}
{"reaction": "O=Cc1ccc(S)o1 + O -> OC(O)c1ccc(S)o1", "type": "hydration of the carbonyl group", "delta_h_kcal_per_mol": -3.5, "gibbs_energy_of_reaction_kcal_per_mol": 7.8}
{"reaction": "O=Cc1ccc(S)o1 + NO -> ON=Cc1ccc(S)o1 + O", "type": "oxime formation", "delta_h_kcal_per_mol": -13.9, "gibbs_energy_of_reaction_kcal_per_mol": -12.2}
{"reaction": "O=Cc1ccc(S)o1 + O[N+](=O)[O-] -> O=Cc1cc([N+](=O)[O-])c(S)o1 + O", "type": "nitration of the aromatic ring with nitric acid", "delta_h_kcal_per_mol": -27.1, "gibbs_energy_of_reaction_kcal_per_mol": -25.1}
{"reaction": "COc1ccc2ccc(C(=O)O)nc2c1 + O[N+](=O)[O-] -> COc1ccc2cc([N+](=O)[O-])c(C(=O)O)nc2c1 + O", "type": "nitration of the aromatic ring with nitric acid", "delta_h_kcal_per_mol": -19.3, "gibbs_energy_of_reaction_kcal_per_mol": -17.9}
{"reaction": "COc1ccc2ccc(C(=O)O)nc2c1 + CO -> COC(=O)c1ccc2ccc(OC)cc2n1 + O", "type": "esterification with methanol", "delta_h_kcal_per_mol": -1.3, "gibbs_energy_of_reaction_kcal_per_mol": -0.3}
{"reaction": "COc1ccc2ccc(C(=O)O)nc2c1 + ClCl -> COc1cc(Cl)c2ccc(C(=O)O)nc2c1 + Cl", "type": "chlorination of the aromatic ring", "delta_h_kcal_per_mol": -28.3, "gibbs_energy_of_reaction_kcal_per_mol": -27.8}
{"reaction": "COc1ccc2ccc(C(=O)O)nc2c1 + ClCl -> O=C(O)c1ccc2ccc(OCCl)cc2n1 + Cl", "type": "chlorination of a saturated carbon", "delta_h_kcal_per_mol": -29.1, "gibbs_energy_of_reaction_kcal_per_mol": -28.3}
{"reaction": "COc1ccc2ccc(C(=O)O)nc2c1 -> COc1ccc2cccnc2c1 + O=C=O", "type": "loss of carbon dioxide", "delta_h_kcal_per_mol": -2.3, "gibbs_energy_of_reaction_kcal_per_mol": -13.3}
{"reaction": "COc1ccc2ccc(C(=O)O)nc2c1 + ClCl -> COc1cc2nc(C(=O)O)ccc2cc1Cl + Cl", "type": "chlorination of the aromatic ring", "delta_h_kcal_per_mol": -26.8, "gibbs_energy_of_reaction_kcal_per_mol": -26.2}
{"reaction": "COc1ccc2ccc(C(=O)O)nc2c1 + CN -> CNC(=O)c1ccc2ccc(OC)cc2n1 + O", "type": "condensation of the acid with methylamine", "delta_h_kcal_per_mol": -9.1, "gibbs_energy_of_reaction_kcal_per_mol": -8.7}
{"reaction": "COc1ccc2ccc(C(=O)O)nc2c1 + C -> COc1ccc2ccc(C)nc2c1 + O=CO", "type": "exchange of groups with methane", "delta_h_kcal_per_mol": 9.3, "gibbs_energy_of_reaction_kcal_per_mol": 6.3}
{"reaction": "O=CCNC(=O)NCO + NO -> O=C(NCO)NCC=NO + O", "type": "oxime formation", "delta_h_kcal_per_mol": -12.0, "gibbs_energy_of_reaction_kcal_per_mol": -10.6}
{"reaction": "O=CCNC(=O)NCO + ClCl -> O=CC(Cl)NC(=O)NCO + Cl", "type": "chlorination of a saturated carbon", "delta_h_kcal_per_mol": -28.1, "gibbs_energy_of_reaction_kcal_per_mol": -27.3}
{"reaction": "O=CCNC(=O)NCO + OO -> O=C(O)CNC(=O)NCO + O", "type": "oxidation of the C(=O)-H group with hydrogen peroxide", "delta_h_kcal_per_mol": -87.3, "gibbs_energy_of_reaction_kcal_per_mol": -86.0}
{"reaction": "O=CCNC(=O)NCO + O -> NCO + O=CCNC(=O)O", "type": "hydrolysis of the C(=O)-N bond", "delta_h_kcal_per_mol": 4.9, "gibbs_energy_of_reaction_kcal_per_mol": 3.0}
{"reaction": "O=CCNC(=O)NCO + O -> NCC=O + O=C(O)NCO", "type": "hydrolysis of the C(=O)-N bond", "delta_h_kcal_per_mol": 4.8, "gibbs_energy_of_reaction_kcal_per_mol": 2.9}
{"reaction": "O=CCNC(=O)NCO + [H][H] -> O=C(NCO)NCCO", "type": "hydrogenation of the C=O bond", "delta_h_kcal_per_mol": -17.8, "gibbs_energy_of_reaction_kcal_per_mol": -9.3}
{"reaction": "O=CCNC(=O)NCO -> O=CCNC(=O)NC=O + [H][H]", "type": "loss of hydrogen from the alcohol", "delta_h_kcal_per_mol": 7.5, "gibbs_energy_of_reaction_kcal_per_mol": -1.0}
{"reaction": "O=CCNC(=O)NCO + C#N -> N#CC(O)CNC(=O)NCO", "type": "addition of hydrogen cyanide to the carbonyl group", "delta_h_kcal_per_mol": -14.0, "gibbs_energy_of_reaction_kcal_per_mol": -2.5}
{"reaction": "CC(=O)Cc1ccco1 + ClCl -> CC(=O)C(Cl)c1ccco1 + Cl", "type": "chlorination of a saturated carbon", "delta_h_kcal_per_mol": -25.7, "gibbs_energy_of_reaction_kcal_per_mol": -25.0}
{"reaction": "CC(=O)Cc1ccco1 + ClCl -> CC(=O)Cc1occc1Cl + Cl", "type": "chlorination of the aromatic ring", "delta_h_kcal_per_mol": -27.0, "gibbs_energy_of_reaction_kcal_per_mol": -26.3}
{"reaction": "CC(=O)Cc1ccco1 + O[N+](=O)[O-] -> CC(=O)Cc1ccc([N+](=O)[O-])o1 + O", "type": "nitration of the aromatic ring with nitric acid", "delta_h_kcal_per_mol": -25.2, "gibbs_energy_of_reaction_kcal_per_mol": -23.7}
{"reaction": "CC(=O)Cc1ccco1 + C#N -> CC(O)(C#N)Cc1ccco1", "type": "addition of hydrogen cyanide to the carbonyl group", "delta_h_kcal_per_mol": -12.2, "gibbs_energy_of_reaction_kcal_per_mol": 0.0}
{"reaction": "CC(=O)Cc1ccco1 + O -> CC(O)(O)Cc1ccco1", "type": "hydration of the carbonyl group", "delta_h_kcal_per_mol": -6.6, "gibbs_energy_of_reaction_kcal_per_mol": 5.8}
{"reaction": "CC(=O)Cc1ccco1 + CO -> COC(C)(O)Cc1ccco1", "type": "addition of methanol to the carbonyl group", "delta_h_kcal_per_mol": -10.1, "gibbs_energy_of_reaction_kcal_per_mol": 3.9}
{"reaction": "CC(=O)Cc1ccco1 + [H][H] -> CC(O)Cc1ccco1", "type": "hydrogenation of the C=O bond", "delta_h_kcal_per_mol": -15.9, "gibbs_energy_of_reaction_kcal_per_mol": -6.6}
{"reaction": "CC(=O)Cc1ccco1 + NO -> CC(Cc1ccco1)=NO + O", "type": "oxime formation", "delta_h_kcal_per_mol": -10.9, "gibbs_energy_of_reaction_kcal_per_mol": -9.5}
{"reaction": "CC(=O)Oc1ccc2ccoc2c1 + C -> CC + O=COc1ccc2ccoc2c1", "type": "exchange of groups with methane", "delta_h_kcal_per_mol": 10.2, "gibbs_energy_of_reaction_kcal_per_mol": 10.0}
{"reaction": "CC(=O)Oc1ccc2ccoc2c1 + ClCl -> CC(=O)Oc1ccc2ccoc2c1Cl + Cl", "type": "chlorination of the aromatic ring", "delta_h_kcal_per_mol": -26.7, "gibbs_energy_of_reaction_kcal_per_mol": -26.1}
{"reaction": "CC(=O)Oc1ccc2ccoc2c1 + ClCl -> O=C(CCl)Oc1ccc2ccoc2c1 + Cl", "type": "chlorination of a saturated carbon", "delta_h_kcal_per_mol": -22.7, "gibbs_energy_of_reaction_kcal_per_mol": -21.7}
{"reaction": "CC(=O)Oc1ccc2ccoc2c1 + O -> CC(=O)O + Oc1ccc2ccoc2c1", "type": "hydrolysis of the C(=O)-O bond", "delta_h_kcal_per_mol": -1.9, "gibbs_energy_of_reaction_kcal_per_mol": -3.1}
{"reaction": "CC(=O)Oc1ccc2ccoc2c1 + O[N+](=O)[O-] -> CC(=O)Oc1ccc2ccoc2c1[N+](=O)[O-] + O", "type": "nitration of the aromatic ring with nitric acid", "delta_h_kcal_per_mol": -22.5, "gibbs_energy_of_reaction_kcal_per_mol": -20.6}
{"reaction": "CC(=O)Oc1ccc2ccoc2c1 + ClCl -> CC(=O)Oc1ccc2cc(Cl)oc2c1 + Cl", "type": "chlorination of the aromatic ring", "delta_h_kcal_per_mol": -26.8, "gibbs_energy_of_reaction_kcal_per_mol": -26.3}
{"reaction": "CC(=O)Oc1ccc2ccoc2c1 + O[N+](=O)[O-] -> CC(=O)Oc1cc2occc2cc1[N+](=O)[O-] + O", "type": "nitration of the aromatic ring with nitric acid", "delta_h_kcal_per_mol": -26.7, "gibbs_energy_of_reaction_kcal_per_mol": -24.7}